## Calculated reaction enthalpies from bond strengths (isolated molecules, 298.15 K, bond dissociation enthalpies in kcal/mol, machine-learned potential, ±0.5 kcal/mol)

CC(CN)OO + chlorine (ClCl) → CC(OO)C(N)Cl + hydrogen chloride (Cl): ΔH -32.4 kcal/mol
  broken: C-H in CC(CN)OO 92.3, Cl-Cl in chlorine (ClCl) 57.8
  formed: C-Cl in CC(OO)C(N)Cl 79.5, H-Cl in hydrogen chloride (Cl) 103.0

Cc1cccc(S(=O)(=O)NCC(F)(F)F)c1 + bromine (BrBr) → bromomethane (CBr) + O=S(=O)(NCC(F)(F)F)c1cccc(Br)c1: ΔH -1.7 kcal/mol
  broken: C-C in Cc1cccc(S(=O)(=O)NCC(F)(F)F)c1 104.2, Br-Br in bromine (BrBr) 46.0
  formed: C-Br in bromomethane (CBr) 70.2, C-Br in O=S(=O)(NCC(F)(F)F)c1cccc(Br)c1 81.7

N#Cc1cscc1CO + bromine (BrBr) → OCBr + N#Cc1cscc1Br: ΔH -1.9 kcal/mol
  broken: C-C in N#Cc1cscc1CO 104.2, Br-Br in bromine (BrBr) 46.0
  formed: C-Br in OCBr 68.7, C-Br in N#Cc1cscc1Br 83.4

CC(C)(C)C1CCN(CN)C1 + hydrogen sulfide (S) → NCS + CC(C)(C)C1CCNC1: ΔH 4.3 kcal/mol
  broken: C-N in CC(C)(C)C1CCN(CN)C1 74.2, S-H in hydrogen sulfide (S) 90.9
  formed: C-S in NCS 69.1, N-H in CC(C)(C)C1CCNC1 91.7

[N-]=[N+]=Cc1ccc(N)cc1 + chlorine (ClCl) → hydrogen chloride (Cl) + [N-]=[N+]=Cc1ccc(N)cc1Cl: ΔH -29.7 kcal/mol
  broken: H-C in [N-]=[N+]=Cc1ccc(N)cc1 113.0, Cl-Cl in chlorine (ClCl) 57.8
  formed: H-Cl in hydrogen chloride (Cl) 103.0, C-Cl in [N-]=[N+]=Cc1ccc(N)cc1Cl 97.5